## Bond strengths, calculated (isolated molecules, 298.15 K, some bonds left out, ±0.5 kcal/mol)

### CS(=O)(=O)C=COO

bond: radicals formed, bond dissociation enthalpy (kcal/mol)
C-H: CS(=O)(=O)[C]=COO + [H] (hydrogen atom), 114.2
C-H: [CH2]S(=O)(=O)C=COO + [H] (hydrogen atom), 104.1
O-H: CS(=O)(=O)C=CO[O] + [H] (hydrogen atom), 91.5
C-S: C[S](=O)=O + [CH]=COO, 85.2
C-O: [CH]=CS(C)(=O)=O + [O]O, 84.8
C-S: [CH3] (methyl radical) + O=[S](=O)C=COO, 72.6
O-O: CS(=O)(=O)C=C[O] + [OH] (hydroxyl radical), 27.5

### CS(=O)(=O)C=CS

C-H: CS(=O)(=O)[C]=CS + [H] (hydrogen atom), 110.7
C-H: CS(=O)(=O)C=[C]S + [H] (hydrogen atom), 105.0
C-H: [CH2]S(=O)(=O)C=CS + [H] (hydrogen atom), 104.0
C-S: [CH]=CS(C)(=O)=O + [SH] (sulfanyl radical), 87.8
S-H: CS(=O)(=O)C=C[S] + [H] (hydrogen atom), 85.3
C-S: C[S](=O)=O + [CH]=CS, 81.8
C-S: [CH3] (methyl radical) + O=[S](=O)C=CS, 72.0

### CS(=O)(=O)C=Cc1ccc(C#N)cc1

C-C: CS(=O)(=O)C=Cc1cc[c]cc1 + [C]#N, 133.0
C-C: [CH]=CS(C)(=O)=O + N#Cc1cc[c]cc1, 116.9
C-H: CS(=O)(=O)C=Cc1c[c]c(C#N)cc1 + [H] (hydrogen atom), 114.8
C-H: CS(=O)(=O)C=Cc1[c]cc(C#N)cc1 + [H] (hydrogen atom), 113.0
C-H: CS(=O)(=O)[C]=Cc1ccc(C#N)cc1 + [H] (hydrogen atom), 111.4
C-H: [CH2]S(=O)(=O)C=Cc1ccc(C#N)cc1 + [H] (hydrogen atom), 104.0
C-H: CS(=O)(=O)C=[C]c1ccc(C#N)cc1 + [H] (hydrogen atom), 103.1
C-S: C[S](=O)=O + [CH]=Cc1ccc(C#N)cc1, 80.4
C-S: [CH3] (methyl radical) + N#Cc1ccc(C=C[S](=O)=O)cc1, 72.2

### CS(=O)(=O)OC=CN

C-H: CS(=O)(=O)O[C]=CN + [H] (hydrogen atom), 114.3
C-H: CS(=O)(=O)OC=[C]N + [H] (hydrogen atom), 107.1
C-N: [CH]=COS(C)(=O)=O + [NH2] (amino radical), 106.4
C-H: [CH2]S(=O)(=O)OC=CN + [H] (hydrogen atom), 104.8
C-O: CS([O])(=O)=O + [CH]=CN, 100.8
N-H: CS(=O)(=O)OC=C[NH] + [H] (hydrogen atom), 88.8
C-S: [CH3] (methyl radical) + NC=CO[S](=O)=O, 77.5
O-S: C[S](=O)=O + NC=C[O], 43.9

### CS(=O)C=CC(=O)O

C-H: CS(=O)C=[C]C(=O)O + [H] (hydrogen atom), 110.8
O-H: CS(=O)C=CC([O])=O + [H] (hydrogen atom), 110.3
C-H: CS(=O)[C]=CC(=O)O + [H] (hydrogen atom), 109.5
C-O: CS(=O)C=C[C]=O + [OH] (hydroxyl radical), 106.2
C-C: [CH]=CS(C)=O + O=[C]O, 103.1
C-H: [CH2]S(=O)C=CC(=O)O + [H] (hydrogen atom), 102.4
C-S: C[S]=O + [CH]=CC(=O)O, 64.8
C-S: [CH3] (methyl radical) + O=[S]C=CC(=O)O, 50.8

### CS(=O)C=CC1CC1

C-C: [CH]=CS(C)=O + [CH]1CC1, 111.8
C-H: CS(=O)[C]=CC1CC1 + [H] (hydrogen atom), 109.5
C-H: CS(=O)C=CC1[CH]C1 + [H] (hydrogen atom), 108.8
C-H: CS(=O)C=[C]C1CC1 + [H] (hydrogen atom), 107.0
C-H: [CH2]S(=O)C=CC1CC1 + [H] (hydrogen atom), 102.2
C-H: CS(=O)C=C[C]1CC1 + [H] (hydrogen atom), 96.0
C-S: C[S]=O + [CH]=CC1CC1, 66.1
C-S: [CH3] (methyl radical) + O=[S]C=CC1CC1, 50.5

### CS(=O)C=CCN

C-H: CS(=O)[C]=CCN + [H] (hydrogen atom), 108.6
C-H: CS(=O)C=[C]CN + [H] (hydrogen atom), 107.0
C-H: [CH2]S(=O)C=CCN + [H] (hydrogen atom), 102.1
N-H: CS(=O)C=CC[NH] + [H] (hydrogen atom), 100.0
C-C: [CH]=CS(C)=O + [CH2]N, 94.2
C-H: CS(=O)C=C[CH]N + [H] (hydrogen atom), 76.6
C-N: [CH2]C=CS(C)=O + [NH2] (amino radical), 71.3
C-S: C[S]=O + [CH]=CCN, 65.7
C-S: [CH3] (methyl radical) + NCC=C[S]=O, 51.0

### CS(=O)C=CN

C-H: CS(=O)[C]=CN + [H] (hydrogen atom), 112.7
C-N: [CH]=CS(C)=O + [NH2] (amino radical), 106.2
C-H: CS(=O)C=[C]N + [H] (hydrogen atom), 105.0
C-H: [CH2]S(=O)C=CN + [H] (hydrogen atom), 102.1
N-H: CS(=O)C=C[NH] + [H] (hydrogen atom), 93.1
C-S: C[S]=O + [CH]=CN, 70.4
C-S: [CH3] (methyl radical) + NC=C[S]=O, 48.4